Calculated positions (Å) and forces (eV/Å, ±0.009), one bond to hydrogen stretched or pressed. Atoms in the order of the SMILES, hydrogens last

| molecule | bond | relaxed length (Å) | length (Å) | force on H, away from its neighbour (eV/Å) | energy above the relaxed shape (eV) |
| --- | --- | --- | --- | --- | --- |
| C[S@](=O)C[C@@](N)(C#N)C(N)=O | N6–H18 | 1.011 | 1.113 | -3.221 | 0.181 |

## C[S@](=O)C[C@@](N)(C#N)C(N)=O

atom x y z Fx Fy Fz
C1 -3.124 -0.148 -0.441 0.008 0.014 0.001
S2 -1.845 -0.292 0.808 -0.012 -0.018 0.008
O3 -1.811 1.007 1.533 0.005 0.017 0.005
C4 -0.464 -0.251 -0.360 -0.029 0.018 -0.025
C5 0.895 -0.215 0.351 0.087 -0.046 0.091
N6 1.070 1.062 1.031 2.207 -0.168 2.037
C7 1.011 -1.367 1.271 -0.017 -0.023 -0.001
N8 1.105 -2.219 2.047 0.002 0.010 -0.004
C9 1.946 -0.420 -0.773 0.025 0.003 -0.005
N10 2.666 0.681 -1.048 -0.014 -0.014 0.004
O11 2.034 -1.487 -1.343 -0.003 0.013 0.000
H12 -2.957 0.760 -1.016 -0.007 -0.002 0.000
H13 -4.068 -0.086 0.094 -0.003 -0.002 -0.001
H14 -3.112 -1.032 -1.076 0.006 -0.007 -0.005
H15 -0.519 -1.144 -0.983 0.005 0.012 0.002
H16 -0.567 0.651 -0.966 0.000 -0.010 0.007
H17 0.194 1.342 1.463 0.016 -0.012 0.148
H18 1.835 0.970 1.834 -2.277 0.216 -2.270
H19 2.459 1.530 -0.552 0.000 0.004 0.009
H20 3.327 0.651 -1.802 0.000 -0.004 -0.001